**Bond dissociation enthalpies of CCCC=Cc1cccc(-c2ccccc2)c1, computed (gas phase, 298.15 K, ±0.6 kcal/mol)**

{"bond": "C-C", "radicals_formed": "CCCC=Cc1c[c]ccc1 + [c]1ccccc1", "bond_dissociation_enthalpy_kcal_per_mol": 117.9}
{"bond": "C-C", "radicals_formed": "[CH]=CCCC + [c]1cccc(-c2ccccc2)c1", "bond_dissociation_enthalpy_kcal_per_mol": 116.7}
{"bond": "C-H", "radicals_formed": "CCCC=Cc1[c]ccc(-c2ccccc2)c1 + [H]", "bond_dissociation_enthalpy_kcal_per_mol": 113.2}
{"bond": "C-H", "radicals_formed": "CCCC=Cc1cccc(-c2cc[c]cc2)c1 + [H]", "bond_dissociation_enthalpy_kcal_per_mol": 112.9}
{"bond": "C-H", "radicals_formed": "CCCC=Cc1cc[c]c(-c2ccccc2)c1 + [H]", "bond_dissociation_enthalpy_kcal_per_mol": 112.9}
{"bond": "C-H", "radicals_formed": "CCCC=Cc1c[c]cc(-c2ccccc2)c1 + [H]", "bond_dissociation_enthalpy_kcal_per_mol": 112.6}
{"bond": "C-H", "radicals_formed": "CCCC=Cc1cccc(-c2c[c]ccc2)c1 + [H]", "bond_dissociation_enthalpy_kcal_per_mol": 112.5}
{"bond": "C-H", "radicals_formed": "CCCC=Cc1cccc(-c2[c]cccc2)c1 + [H]", "bond_dissociation_enthalpy_kcal_per_mol": 112.5}
{"bond": "C-H", "radicals_formed": "CCCC=Cc1[c]c(-c2ccccc2)ccc1 + [H]", "bond_dissociation_enthalpy_kcal_per_mol": 111.9}
{"bond": "C-H", "radicals_formed": "CCC[C]=Cc1cccc(-c2ccccc2)c1 + [H]", "bond_dissociation_enthalpy_kcal_per_mol": 107.8}
{"bond": "C-H", "radicals_formed": "CCCC=[C]c1cccc(-c2ccccc2)c1 + [H]", "bond_dissociation_enthalpy_kcal_per_mol": 104.0}
{"bond": "C-C", "radicals_formed": "[CH2]CC + [CH]=Cc1cccc(-c2ccccc2)c1", "bond_dissociation_enthalpy_kcal_per_mol": 101.9}
{"bond": "C-H", "radicals_formed": "[CH2]CCC=Cc1cccc(-c2ccccc2)c1 + [H]", "bond_dissociation_enthalpy_kcal_per_mol": 101.8}
{"bond": "C-H", "radicals_formed": "C[CH]CC=Cc1cccc(-c2ccccc2)c1 + [H]", "bond_dissociation_enthalpy_kcal_per_mol": 99.0}
{"bond": "C-C", "radicals_formed": "[CH3] + [CH2]CC=Cc1cccc(-c2ccccc2)c1", "bond_dissociation_enthalpy_kcal_per_mol": 89.7}
{"bond": "C-H", "radicals_formed": "CC[CH]C=Cc1cccc(-c2ccccc2)c1 + [H]", "bond_dissociation_enthalpy_kcal_per_mol": 81.2}
{"bond": "C-C", "radicals_formed": "[CH2]C + [CH2]C=Cc1cccc(-c2ccccc2)c1", "bond_dissociation_enthalpy_kcal_per_mol": 69.8}